# Geometry (calculated, isolated molecules, Å, at the energy minimum)

## CSc1ccc2c(c1NO)CC[C@@](Cl)([C@H](C)c1nc(F)n[nH]1)C2, C15H18ClFN4OS

Rotational constants (GHz): 0.411, 0.115, 0.106

41
CSc1ccc2c(c1NO)CC[C@@](Cl)([C@H](C)c1nc(F)n[nH]1)C2
C -5.75 0.11 0.42
S -5.07 -0.01 -1.25
C -3.37 0.31 -0.88
C -2.84 1.57 -1.13
C -1.51 1.84 -0.82
C -0.69 0.85 -0.27
C -1.20 -0.42 -0.04
C -2.55 -0.69 -0.34
N -3.03 -2.01 -0.15
O -3.22 -2.25 1.26
C -0.34 -1.52 0.53
C 1.14 -1.22 0.39
C 1.50 0.19 0.85
Cl 0.96 0.37 2.57
C 3.02 0.42 0.86
C 3.43 1.85 1.18
C 3.63 0.00 -0.44
N 3.53 0.62 -1.61
C 4.25 -0.17 -2.42
F 4.39 0.10 -3.69
N 4.80 -1.23 -1.88
N 4.39 -1.10 -0.60
C 0.75 1.21 0.00
H -6.82 -0.11 0.35
H -5.27 -0.61 1.08
H -5.62 1.12 0.81
H -3.47 2.34 -1.56
H -1.11 2.82 -1.01
H -3.98 -2.05 -0.53
H -2.72 -3.06 1.40
H -0.58 -2.45 0.02
H -0.59 -1.66 1.58
H 1.73 -1.95 0.96
H 1.43 -1.30 -0.66
H 3.42 -0.25 1.63
H 3.16 2.52 0.37
H 2.95 2.19 2.10
H 4.51 1.91 1.31
H 4.66 -1.78 0.09
H 1.28 1.29 -0.95
H 0.80 2.19 0.48

## CSc1ccc2ccc(/N=N/[C@@H]3CCCNC3)cc2c1, C16H19N3S

Rotational constants (GHz): 0.975, 0.096, 0.090

39
CSc1ccc2ccc(/N=N/[C@@H]3CCCNC3)cc2c1
C 3.05 4.20 -4.29
S 2.08 5.47 -3.47
C 1.20 4.55 -2.26
C 0.33 5.30 -1.43
C -0.41 4.69 -0.46
C -0.33 3.29 -0.25
C -1.08 2.63 0.75
C -0.99 1.28 0.93
C -0.12 0.53 0.10
N 0.05 -0.89 0.21
N -0.66 -1.42 1.09
C -0.46 -2.86 1.17
C -1.79 -3.56 0.92
C -1.67 -5.05 1.18
C -1.12 -5.31 2.58
N 0.14 -4.62 2.85
C 0.04 -3.19 2.58
C 0.62 1.14 -0.88
C 0.54 2.54 -1.08
C 1.30 3.19 -2.09
H 3.62 4.72 -5.05
H 2.41 3.46 -4.76
H 3.74 3.72 -3.60
H 0.26 6.37 -1.58
H -1.07 5.28 0.17
H -1.74 3.22 1.38
H -1.56 0.77 1.69
H 0.28 -3.18 0.43
H -2.54 -3.12 1.59
H -2.12 -3.36 -0.10
H -2.64 -5.54 1.06
H -0.99 -5.50 0.44
H -0.98 -6.37 2.75
H -1.85 -4.95 3.32
H 0.87 -5.02 2.27
H -0.65 -2.75 3.31
H 1.02 -2.74 2.75
H 1.27 0.53 -1.49
H 1.95 2.58 -2.70

## CSc1ccc2cccc(N(CP(C)C)[C@@H](C)C(N)=O)c2c1, C17H23N2OPS

Rotational constants (GHz): 0.286, 0.196, 0.158

45
CSc1ccc2cccc(N(CP(C)C)[C@@H](C)C(N)=O)c2c1
C 2.74 1.96 2.55
S 1.45 2.36 3.72
C 0.05 1.56 3.03
C -1.15 1.68 3.78
C -2.31 1.11 3.32
C -2.34 0.38 2.10
C -3.54 -0.18 1.61
C -3.54 -0.86 0.42
C -2.35 -1.03 -0.30
C -1.16 -0.51 0.15
N 0.07 -0.67 -0.57
C -0.05 -0.84 -2.01
P -0.85 0.62 -2.84
C -0.32 0.21 -4.55
C 0.41 1.90 -2.43
C 0.95 -1.68 0.06
C 0.59 -3.12 -0.25
C 2.42 -1.41 -0.26
N 2.73 -0.10 -0.50
O 3.26 -2.29 -0.23
C -1.13 0.24 1.37
C 0.05 0.85 1.85
H 3.65 2.41 2.94
H 2.88 0.88 2.46
H 2.53 2.38 1.57
H -1.15 2.23 4.71
H -3.22 1.21 3.88
H -4.45 -0.05 2.18
H -4.46 -1.29 0.04
H -2.38 -1.58 -1.23
H 0.97 -0.96 -2.41
H -0.60 -1.74 -2.31
H -0.59 1.03 -5.21
H 0.75 0.03 -4.62
H -0.86 -0.68 -4.89
H 1.42 1.58 -2.70
H 0.18 2.81 -2.98
H 0.36 2.13 -1.37
H 0.87 -1.52 1.13
H 0.76 -3.37 -1.30
H 1.21 -3.79 0.34
H -0.46 -3.30 -0.00
H 3.67 0.11 -0.79
H 1.98 0.54 -0.70
H 0.96 0.76 1.27

## CSc1ccc2ccccc2c1N, C11H11NS

Rotational constants (GHz): 1.675, 0.465, 0.384

24
CSc1ccc2ccccc2c1N
C -1.38 -2.38 2.65
S -2.45 -1.11 1.93
C -1.43 -0.57 0.59
C -1.75 -0.96 -0.73
C -1.01 -0.54 -1.80
C 0.13 0.28 -1.59
C 0.93 0.72 -2.67
C 2.03 1.50 -2.46
C 2.40 1.87 -1.15
C 1.65 1.46 -0.08
C 0.48 0.67 -0.27
C -0.34 0.25 0.83
N -0.00 0.63 2.12
H -0.42 -1.95 2.93
H -1.89 -2.75 3.53
H -1.23 -3.19 1.94
H -2.62 -1.59 -0.87
H -1.27 -0.83 -2.80
H 0.64 0.42 -3.67
H 2.63 1.83 -3.30
H 3.28 2.47 -0.99
H 1.97 1.72 0.91
H -0.78 0.54 2.76
H 0.44 1.53 2.20